Conformers, computed (isolated molecules, atoms numbered as in the SMILES, hydrogens last, ±0.4 kJ/mol):

COC(=O)C[C@H](O)c1ccc(N)cc1

conformer	shape	energy above the lowest (kJ/mol)
1	C1-O2-C3-O4 2°; O2-C3-C5-C6 -167°; C3-C5-C6-O7 -60°; C5-C6-O7-H21 58°; C5-C6-C8-C9 95°; hydrogen bond O7-H···O4 2.03 Å	0.0
2	C1-O2-C3-O4 1°; O2-C3-C5-C6 -168°; C3-C5-C6-O7 -61°; C5-C6-O7-H21 59°; C5-C6-C8-C9 -90°; hydrogen bond O7-H···O4 2.05 Å	0.1
3	C1-O2-C3-O4 0°; O2-C3-C5-C6 138°; C3-C5-C6-O7 64°; C5-C6-O7-H21 -46°; C5-C6-C8-C9 -71°; hydrogen bond O7-H···O4 1.97 Å	2.7
4	C1-O2-C3-O4 1°; O2-C3-C5-C6 -148°; C3-C5-C6-O7 -171°; C5-C6-O7-H21 -174°; C5-C6-C8-C9 75°	6.2
5	C1-O2-C3-O4 1°; O2-C3-C5-C6 -157°; C3-C5-C6-O7 -169°; C5-C6-O7-H21 -173°; C5-C6-C8-C9 -104°	6.3

CC(=O)N(C#Cc1cnccn1)C(F)(F)c1sncc1Br

conformer	shape	energy above the lowest (kJ/mol)
1	C1-C2-N4-C5 3°; C2-N4-C13-F14 -71°; N4-C13-C16-S17 -132°	0.0
2	C1-C2-N4-C5 2°; C2-N4-C13-F14 173°; N4-C13-C16-S17 -132°	0.1
3	C1-C2-N4-C5 3°; C2-N4-C13-F14 -71°; N4-C13-C16-S17 -132°	4.2
4	C1-C2-N4-C5 -2°; C2-N4-C13-F14 -174°; N4-C13-C16-S17 132°	5.3
5	C1-C2-N4-C5 -10°; C2-N4-C13-F14 -53°; N4-C13-C16-S17 -108°	6.4

N[C@H]1CCN(N)C1

conformer	shape	energy above the lowest (kJ/mol)
1	H8-N1-C2-C3 -178°; C4-N5-N6-H15 164°	0.0
2	H8-N1-C2-C3 60°; C4-N5-N6-H15 -79°	0.7
3	H8-N1-C2-C3 177°; C4-N5-N6-H15 -80°	2.9
4	H8-N1-C2-C3 177°; C4-N5-N6-H15 80°	3.7
5	H8-N1-C2-C3 175°; C4-N5-N6-H15 80°	6.5

CS(=O)(=O)[C@H]1S[C@H](B(O)O)[C@@H](F)[C@@H]1NN

conformer	shape	energy above the lowest (kJ/mol)
1	C1-S2-C5-S6 54°; S6-C7-B8-O9 -9°; C7-B8-O9-H21 -1°; C7-B8-O10-H22 3°; C11-C13-N14-N15 -76°	0.0
2	C1-S2-C5-S6 60°; S6-C7-B8-O9 -38°; C7-B8-O9-H21 5°; C7-B8-O10-H22 178°; C11-C13-N14-N15 72°	0.7
3	C1-S2-C5-S6 -56°; S6-C7-B8-O9 -96°; C7-B8-O9-H21 178°; C7-B8-O10-H22 -178°; C11-C13-N14-N15 -71°	9.9
4	C1-S2-C5-S6 167°; S6-C7-B8-O9 -96°; C7-B8-O9-H21 177°; C7-B8-O10-H22 -178°; C11-C13-N14-N15 -54°	11.4